## Enthalpies of isomers, computed (isolated molecules, 298.15 K)

### C4H9FN2O3S (±0.5 kcal/mol)

{"isomer": "CC(=O)NCNS(=O)(=O)CF", "delta_h_relative_to_the_lowest_isomer_listed_kcal_per_mol": 9.9}
{"isomer": "CS(=O)(=O)[C@H](N)C(=O)NCF", "delta_h_relative_to_the_lowest_isomer_listed_kcal_per_mol": 6.2}
{"isomer": "CC(=O)NCS(=O)(=O)NCF", "delta_h_relative_to_the_lowest_isomer_listed_kcal_per_mol": 2.8}
{"isomer": "CS(=O)(=O)CNC(=O)[C@H](N)F", "delta_h_relative_to_the_lowest_isomer_listed_kcal_per_mol": 4.7}
{"isomer": "CS(=O)(=O)CNC(=O)NCF", "delta_h_relative_to_the_lowest_isomer_listed_kcal_per_mol": 0.0}

### C11H23N5O (±0.3 kcal/mol)

{"isomer": "NCN(N)[C@]12CNCC[C@H]1CC[C@H](C(N)=O)C2", "delta_h_relative_to_the_lowest_isomer_listed_kcal_per_mol": 0.0}
{"isomer": "NCN(N)[C@]12CNCC[C@H]1CC[C@@H](C(N)=O)C2", "delta_h_relative_to_the_lowest_isomer_listed_kcal_per_mol": 1.1}
{"isomer": "NCN(N)[C@]12CNCC[C@@H]1CC[C@@H](C(N)=O)C2", "delta_h_relative_to_the_lowest_isomer_listed_kcal_per_mol": 0.0}
{"isomer": "NCN(N)[C@]12CNCC[C@@H]1CC[C@H](C(N)=O)C2", "delta_h_relative_to_the_lowest_isomer_listed_kcal_per_mol": 3.5}

### C9H12O4 (±0.2 kcal/mol)

{"isomer": "C=CO[C@H](/C=C/C(C)=O)C(=O)OC", "delta_h_relative_to_the_lowest_isomer_listed_kcal_per_mol": 0.0}
{"isomer": "C=CO[C@H](/C=C\\C(C)=O)C(=O)OC", "delta_h_relative_to_the_lowest_isomer_listed_kcal_per_mol": 1.6}

### C14H18N2O3 (±0.8 kcal/mol)

{"isomer": "CCOc1cccc2c(O)c(N(C)C)nc(CO)c12", "delta_h_relative_to_the_lowest_isomer_listed_kcal_per_mol": 9.1}
{"isomer": "COC(=O)[C@H]1CNCN[C@@H]1CC(=O)c1ccccc1", "delta_h_relative_to_the_lowest_isomer_listed_kcal_per_mol": 0.0}
{"isomer": "O=C(Cc1cccnc1[N+](=O)[O-])C1CCCCCC1", "delta_h_relative_to_the_lowest_isomer_listed_kcal_per_mol": 65.6}
{"isomer": "CC(=O)N[C@]12c3c[nH]c(CCO)c3[C@H]1C[C@H]2C(C)=O", "delta_h_relative_to_the_lowest_isomer_listed_kcal_per_mol": 44.2}